## Bond strengths, computed (isolated molecules, 298.15 K, ±0.5 kcal/mol)

### CSC(N)C(=O)NCF

bond: radicals formed; bond dissociation enthalpy (kcal/mol)
- C-S: C[S] + N[CH]C(=O)NCF; 55.2
- C-S: methyl radical ([CH3]) + NC([S])C(=O)NCF; 75.4
- C-N: CS[CH]C(=O)NCF + amino radical ([NH2]); 75.4
- C-H: CS[C](N)C(=O)NCF + hydrogen atom ([H]); 77.6
- C-C: CS[CH]N + O=[C]NCF; 79.1
- C-H: [CH2]SC(N)C(=O)NCF + hydrogen atom ([H]); 95.2
- C-N: CSC(N)[C]=O + [NH]CF; 97.0
- C-H: CSC(N)C(=O)N[CH]F + hydrogen atom ([H]); 98.4
- C-N: CSC(N)C([NH])=O + [CH2]F; 100.4
- N-H: CSC([NH])C(=O)NCF + hydrogen atom ([H]); 101.3
- C-F: [CH2]NC(=O)C(N)SC + fluorine atom ([F]); 108.3
- N-H: CSC(N)C(=O)[N]CF + hydrogen atom ([H]); 108.8

### COC(=O)c1ccnc(OC(C)=O)c1

- C-O: COC(=O)c1ccnc([O])c1 + acetyl radical (C[C]=O); 80.9
- C-O: methyl radical ([CH3]) + CC(=O)Oc1cc(C([O])=O)ccn1; 89.1
- C-C: COC(=O)c1ccnc(O[C]=O)c1 + methyl radical ([CH3]); 92.7
- C-O: COC(=O)c1c[c]ncc1 + CC([O])=O; 98.5
- C-H: [CH2]C(=O)Oc1cc(C(=O)OC)ccn1 + hydrogen atom ([H]); 98.6
- C-H: [CH2]OC(=O)c1ccnc(OC(C)=O)c1 + hydrogen atom ([H]); 99.5
- C-O: methoxy radical (C[O]) + CC(=O)Oc1cc([C]=O)ccn1; 101.8
- C-C: CO[C]=O + CC(=O)Oc1c[c]ccn1; 106.1
- C-H: COC(=O)c1c[c]nc(OC(C)=O)c1 + hydrogen atom ([H]); 108.7
- C-H: COC(=O)c1[c]c(OC(C)=O)ncc1 + hydrogen atom ([H]); 115.0
- C-H: COC(=O)c1[c]cnc(OC(C)=O)c1 + hydrogen atom ([H]); 115.4

### OC(CF)CCc1ccccc1

- C-C: [CH2]C(O)CF + benzyl radical ([CH2]c1ccccc1); 79.1
- C-C: O[CH]CF + [CH2]Cc1ccccc1; 88.2
- C-H: OC(CF)C[CH]c1ccccc1 + hydrogen atom ([H]); 88.6
- C-C: O[CH]CCc1ccccc1 + [CH2]F; 89.7
- C-H: O[C](CF)CCc1ccccc1 + hydrogen atom ([H]); 94.0
- C-O: hydroxyl radical ([OH]) + FC[CH]CCc1ccccc1; 97.4
- C-H: OC([CH]Cc1ccccc1)CF + hydrogen atom ([H]); 100.7
- C-H: OC([CH]F)CCc1ccccc1 + hydrogen atom ([H]); 101.6
- C-C: [CH2]CC(O)CF + phenyl radical ([c]1ccccc1); 103.7
- O-H: [O]C(CF)CCc1ccccc1 + hydrogen atom ([H]); 108.2
- C-H: OC(CF)CCc1[c]cccc1 + hydrogen atom ([H]); 112.3
- C-H: OC(CF)CCc1c[c]ccc1 + hydrogen atom ([H]); 112.4
- C-H: OC(CF)CCc1cc[c]cc1 + hydrogen atom ([H]); 112.9
- C-F: [CH2]C(O)CCc1ccccc1 + fluorine atom ([F]); 114.0

### N#Cc1nc(C2CC2)cs1

- C-H: N#Cc1nc([C]2CC2)cs1 + hydrogen atom ([H]); 99.6
- C-H: N#Cc1nc(C2[CH]C2)cs1 + hydrogen atom ([H]); 108.7
- C-C: N#Cc1n[c]cs1 + [CH]1CC1; 116.5
- C-H: N#Cc1nc(C2CC2)[c]s1 + hydrogen atom ([H]); 118.4
- C-C: [C]#N + [c]1nc(C2CC2)cs1; 126.3

### CC(=O)CC(=N)Oc1ccccc1

- C-O: CC(=O)C[C]=N + phenoxy radical ([O]c1ccccc1); 73.7
- C-C: acetyl radical (C[C]=O) + [CH2]C(=N)Oc1ccccc1; 76.2
- C-C: methyl radical ([CH3]) + N=C(C[C]=O)Oc1ccccc1; 83.8
- C-C: [CH2]C(C)=O + N=[C]Oc1ccccc1; 86.4
- C-H: CC(=O)[CH]C(=N)Oc1ccccc1 + hydrogen atom ([H]); 88.7
- C-O: CC(=O)CC(=N)[O] + phenyl radical ([c]1ccccc1); 90.8
- C-H: [CH2]C(=O)CC(=N)Oc1ccccc1 + hydrogen atom ([H]); 96.3
- N-H: CC(=O)CC(=[N])Oc1ccccc1 + hydrogen atom ([H]); 97.5
- C-H: CC(=O)CC(=N)Oc1c[c]ccc1 + hydrogen atom ([H]); 112.7
- C-H: CC(=O)CC(=N)Oc1[c]cccc1 + hydrogen atom ([H]); 113.0
- C-H: CC(=O)CC(=N)Oc1cc[c]cc1 + hydrogen atom ([H]); 113.2

### O=C(O)C=NO

- N-O: [N]=CC(=O)O + hydroxyl radical ([OH]); 63.9
- O-H: [O]N=CC(=O)O + hydrogen atom ([H]); 83.0
- C-C: O=[C]O + [CH]=NO; 95.6
- C-H: O=C(O)[C]=NO + hydrogen atom ([H]); 107.2
- C-O: O=[C]C=NO + hydroxyl radical ([OH]); 108.8
- O-H: [O]C(=O)C=NO + hydrogen atom ([H]); 111.0